Reaction enthalpies from bond strengths, calculated (isolated molecules, 298.15 K, bond dissociation enthalpies in kJ/mol, machine-learned potential, ±2 kJ/mol)

CP(C)CC(F)CC=O + C (methane) → CC=O (acetaldehyde) + CC(F)CP(C)C
Broken: C-C in CP(C)CC(F)CC=O 354.1, C-H in C (methane) 438.0
Formed: C-C in CC=O (acetaldehyde) 353.0, C-H in CC(F)CP(C)C 432.9
ΔH = 792.1 - 785.9 = 6.2 kJ/mol